**Bonds broken and formed (computed, isolated molecules, 298.15 K, bond dissociation enthalpies in kJ/mol, from a machine-learned potential, ±3 kJ/mol)**

NC(Cc1ccccc1)C(=O)OCC1CC1 + F (hydrogen fluoride) → NC(F)C(=O)OCC1CC1 + Cc1ccccc1 (toluene)
Broken: C-C in NC(Cc1ccccc1)C(=O)OCC1CC1 253, F-H in F (hydrogen fluoride) 570
Formed: C-F in NC(F)C(=O)OCC1CC1 411, C-H in Cc1ccccc1 (toluene) 375
ΔH = 823 - 786 = 37 kJ/mol